**Calculated bonds broken and formed (isolated molecules, 298.15 K, bond dissociation enthalpies in kJ/mol, from a machine-learned potential, ±2 kJ/mol)**

CC(=O)NCC(C)Cl + OO → CC(=O)NC(O)C(C)Cl + O; broken C-H in CC(=O)NCC(C)Cl 390, O-O in OO 210; formed C-O in CC(=O)NC(O)C(C)Cl 391, H-O in O 496; ΔH 600 - 887 = -287 kJ/mol

CC(=O)NCC(C)O + [H][H] → CC=O + CC(O)CN; broken C-N in CC(=O)NCC(C)O 403, H-H in [H][H] 435; formed C-H in CC=O 373, N-H in CC(O)CN 420; ΔH 838 - 793 = 45 kJ/mol

CC(=O)NCC(C)OO + N → CC(N)=O + CC(CN)OO; broken C-N in CC(=O)NCC(C)OO 428, N-H in N 449; formed C-N in CC(N)=O 410, N-H in CC(CN)OO 428; ΔH 877 - 838 = 39 kJ/mol